Calculated acidities of Cc1ccc(OC(O)S(=O)(=O)NC23CCCCC2CCC3)nn1 (isolated molecules, 298.15 K, from a machine-learned potential, ±0.8 kcal/mol)

| ion formed | atom | deprotonation enthalpy (kcal/mol) |
| --- | --- | --- |
| Cc1ccc(OC(O)S(=O)(=O)[N-]C23CCCCC2CCC3)nn1 | N | 336.3 |
| Cc1ccc(OC([O-])S(=O)(=O)NC23CCCCC2CCC3)nn1 | O | 336.6 |
| Cc1ccc(O[C-](O)S(=O)(=O)NC23CCCCC2CCC3)nn1 | C | 369.7 |